Effects of one substituent (computed, isolated molecules, 298.15 K, ±0.5 kcal/mol)

Bond dissociation enthalpy:

substituent: molecule, product, bond dissociation enthalpy (kcal/mol)
tert-butyl: CC(C)(C)c1cc(Cl)ccn1, CC(C)(C)c1[c]c(Cl)ccn1 + [H], 113.5
isopropyl: CC(C)c1cc(Cl)ccn1, CC(C)c1[c]c(Cl)ccn1 + [H], 114.5
acetamido: CC(=O)Nc1cc(Cl)ccn1, CC(=O)Nc1[c]c(Cl)ccn1 + [H], 115.6
carbamoyl: NC(=O)c1cc(Cl)ccn1, NC(=O)c1[c]c(Cl)ccn1 + [H], 117.5
acetyl: CC(=O)c1cc(Cl)ccn1, CC(=O)c1[c]c(Cl)ccn1 + [H], 116.9

ethynyl: C#CCCCCCC(C)C, C#CCCC[CH2] + [CH2]C(C)C, 88.6
methoxycarbonyl: COC(=O)CCCCCC(C)C, [CH2]CCCC(=O)OC + [CH2]C(C)C, 88.4
amino: CC(C)CCCCCN, [CH2]C(C)C + [CH2]CCCN, 88.7
H: CCCCCC(C)C, [CH2]CCC + [CH2]C(C)C, 88.5
cyclopropyl: CC(C)CCCCCC1CC1, [CH2]C(C)C + [CH2]CCCC1CC1, 88.6

Proton affinity:

substituent: molecule, product, proton affinity (kcal/mol)
cyclopropyl: CCCNC(=O)NCC1CC1, CCCNC(=[OH+])NCC1CC1, 223.1
H: CCCNC(=O)NC, CCCNC(=[OH+])NC, 220.2
acetyl: CCCNC(=O)NCC(C)=O, CCCNC(=[OH+])NCC(C)=O, 224.2
methylthio: CCCNC(=O)NCSC, CCCNC(=[OH+])NCSC, 222.6
chloro: CCCNC(=O)NCCl, CCCNC(=[OH+])NCCl, 214.1